## Vibrations, computed (gas phase, harmonic)

### CC(=O)O/C=C\C(=O)CCC#N, C8H9NO3

Vibrational wavenumbers, cm⁻¹: 27, 47, 58, 77, 82, 117, 129, 144, 230, 251, 322, 347, 373, 410, 526, 565, 579, 597, 637, 711, 776, 832, 840, 938, 966, 990, 1000, 1034, 1063, 1071, 1085, 1190, 1210, 1232, 1265, 1316, 1316, 1399, 1413, 1430, 1457, 1477, 1478, 1486, 1691, 1728, 1842, 2298, 3063, 3068, 3086, 3102, 3133, 3142, 3188, 3206, 3227
Zero-point energy: 420.3 kJ/mol
Entropy at 298.15 K (vibrations below 60 cm^-1 counted as 60): 482.7 J/(mol K)
Rotational constants (GHz): 1.191, 0.519, 0.364

### CC(=O)O/C=C/C(=O)CCCO, C8H12O4

Vibrational wavenumbers, cm⁻¹: 22, 31, 55, 73, 90, 113, 147, 175, 199, 239, 292, 322, 333, 430, 470, 518, 542, 548, 592, 659, 707, 774, 857, 875, 896, 928, 961, 988, 1014, 1045, 1072, 1082, 1118, 1168, 1170, 1232, 1235, 1261, 1277, 1322, 1332, 1368, 1391, 1408, 1412, 1438, 1479, 1480, 1486, 1498, 1514, 1694, 1715, 1834, 3006, 3039, 3058, 3068, 3089, 3096, 3111, 3144, 3187, 3204, 3231, 3793
Zero-point energy: 513.8 kJ/mol
Entropy at 298.15 K (vibrations below 60 cm^-1 counted as 60): 487.6 J/(mol K)
Rotational constants (GHz): 1.853, 0.382, 0.353

### CC(=O)O/C=C\C(=O)CCCO, C8H12O4

Vibrational wavenumbers, cm⁻¹: 28, 38, 60, 81, 87, 127, 146, 170, 198, 266, 307, 334, 390, 420, 503, 540, 557, 590, 624, 698, 714, 757, 812, 861, 877, 941, 980, 990, 1001, 1050, 1063, 1072, 1099, 1114, 1178, 1201, 1231, 1268, 1280, 1312, 1346, 1383, 1409, 1415, 1426, 1438, 1478, 1486, 1486, 1500, 1517, 1687, 1705, 1839, 3019, 3042, 3066, 3081, 3092, 3102, 3140, 3143, 3187, 3202, 3225, 3760
Zero-point energy: 515.2 kJ/mol
Entropy at 298.15 K (vibrations below 60 cm^-1 counted as 60): 481.7 J/(mol K)
Rotational constants (GHz): 1.739, 0.475, 0.401

### CC(=O)O/C=C/C(=O)COC(C)=O, C8H10O5

Vibrational wavenumbers, cm⁻¹: 25, 31, 52, 75, 84, 94, 101, 108, 132, 218, 253, 267, 307, 326, 416, 447, 488, 544, 592, 597, 648, 663, 750, 842, 866, 879, 972, 992, 1006, 1014, 1040, 1061, 1071, 1072, 1142, 1199, 1235, 1271, 1302, 1311, 1330, 1404, 1411, 1414, 1462, 1479, 1482, 1486, 1488, 1688, 1771, 1813, 1840, 3061, 3067, 3068, 3120, 3142, 3146, 3183, 3187, 3192, 3228
Zero-point energy: 460.3 kJ/mol
Entropy at 298.15 K (vibrations below 60 cm^-1 counted as 60): 511.4 J/(mol K)
Rotational constants (GHz): 2.806, 0.255, 0.248

### CC(=O)O/C=C/C(=O)C[S@](C)=O, C7H10O4S

Vibrational wavenumbers, cm⁻¹: 24, 30, 60, 74, 92, 109, 114, 166, 212, 246, 261, 271, 290, 339, 408, 451, 454, 545, 592, 650, 682, 698, 757, 858, 868, 888, 951, 980, 991, 1002, 1013, 1068, 1072, 1132, 1174, 1218, 1231, 1240, 1311, 1338, 1359, 1411, 1440, 1448, 1476, 1479, 1486, 1672, 1739, 1838, 3048, 3067, 3068, 3140, 3143, 3155, 3162, 3188, 3211, 3227
Zero-point energy: 434.3 kJ/mol
Entropy at 298.15 K (vibrations below 60 cm^-1 counted as 60): 500.1 J/(mol K)
Rotational constants (GHz): 1.750, 0.330, 0.302

### CC(=O)O/C=C\C(=O)C[S@](C)=O, C7H10O4S

Vibrational wavenumbers, cm⁻¹: 38, 54, 63, 78, 118, 135, 142, 154, 236, 246, 286, 305, 338, 365, 398, 434, 520, 587, 609, 626, 697, 699, 773, 812, 854, 904, 946, 959, 989, 998, 1012, 1072, 1077, 1108, 1131, 1213, 1217, 1261, 1295, 1337, 1414, 1424, 1453, 1462, 1476, 1480, 1487, 1680, 1717, 1843, 3040, 3055, 3093, 3128, 3147, 3159, 3175, 3183, 3206, 3223
Zero-point energy: 436.2 kJ/mol
Entropy at 298.15 K (vibrations below 60 cm^-1 counted as 60): 487.5 J/(mol K)
Rotational constants (GHz): 1.131, 0.626, 0.436